Tautomeric equilibria (calculated, gas phase, 298.15 K, ±0.5 kcal/mol)

| tautomer A | tautomer B | ΔH (A to B) (kcal/mol) | ΔG (A to B) (kcal/mol) |
| --- | --- | --- | --- |
| CC(=O)CC1=CCCC1 | CC(O)=CC1=CCCC1 | 6.1 | 7.0 |
| CC(=O)CC1=CCCC1 | CC(=O)C=C1CCCC1 | -1.6 | -1.0 |
| CC(=O)CC1=CCCC1 | C=C(O)CC1=CCCC1 | 11.2 | 11.9 |
| CC(=O)CC1=CCCC1 | C=C(O)C=C1CCCC1 | 10.9 | 12.0 |
| CC(=O)CC1C=CCC1 | CC(O)=CC1C=CCC1 | 9.9 | 10.9 |
| CC(=O)CC1C=CCC1 | C=C(O)CC1C=CCC1 | 11.7 | 12.4 |
| CC(=O)CC1CCC=C1Cc1ccccc1 | C=C(O)CC1CCC=C1Cc1ccccc1 | 13.4 | 13.1 |
| CC(=O)CC1CCC=C1Cc1ccccc1 | CC(O)=CC1CCC=C1Cc1ccccc1 | 10.4 | 10.0 |
| CC(=O)CC1CCC=C1NC(C)=O | C=C(O)NC1=CCCC1C=C(C)O | 35.5 | 36.3 |
| CC(=O)CC1CCC=C1NC(C)=O | C=C(O)CC1CCC=C1N=C(C)O | 25.6 | 26.5 |
| CC(=O)CC1CCC=C1NC(C)=O | C=C(O)CC1CCC=C1NC(=C)O | 38.0 | 40.0 |
| CC(=O)CC1CCC=C1NC(C)=O | CC(=O)NC1=CCCC1C=C(C)O | 9.7 | 10.8 |
| CC(=O)NC1C=CCC1 | C=C(O)NC1C=CCC1 | 24.3 | 25.3 |
| CC(=O)NC1C=CCC1 | CC(O)=NC1C=CCC1 | 13.6 | 13.9 |
| CC(=O)OC1=CCCC1 | C=C(O)OC1=CCCC1 | 25.5 | 26.1 |
| CC(=O)OC1C=CCC1 | C=C(O)OC1C=CCC1 | 25.9 | 26.6 |
| CCC1CCC=C1C(N)=O | CCC1CCC=C1C(=N)O | 10.5 | 11.0 |
| CCC1CCC=C1CC(=O)O | CCC1CCC=C1C=C(O)O | 20.8 | 20.8 |
| CCC1CCC=C1CC(C)=O | CCC1CCCC1=CC(C)=O | -1.0 | -0.7 |
| CCC1CCC=C1CC(C)=O | C=C(O)C=C1CCCC1CC | 11.6 | 12.4 |
| CCC1CCC=C1CC(C)=O | C=C(O)CC1=CCCC1CC | 11.3 | 12.0 |
| CCC1CCC=C1CC(C)=O | CCC1CCC=C1C=C(C)O | 6.4 | 7.0 |
| COC(=O)C1=CCCC1[N+](=O)[O-] | COC(=O)C1=CCCC1=[N+]([O-])O | 11.1 | 11.6 |
| COC(=O)C1C=CCC1 | COC(O)=C1C=CCC1 | 23.9 | 23.0 |